Calculated positions (Å) and forces (eV/Å, ±0.009), distorted molecules. Atoms in the order of the SMILES, hydrogens last

F/C=C/C=C\Cl:

Energy above the relaxed shape: 0.087 eV

Positions:
F1 -0.994 -2.756 0.476
C2 -0.954 -1.415 0.626
C3 -0.063 -0.669 -0.086
C4 -0.004 0.742 0.118
C5 0.814 1.549 -0.559
Cl6 1.957 1.034 -1.708
H7 -1.633 -1.075 1.349
H8 0.601 -1.149 -0.804
H9 -0.659 1.197 0.849
H10 0.830 2.622 -0.344

Forces:
F1 -0.064 0.440 0.011
C2 1.977 -0.312 -1.690
C3 -1.162 -1.497 0.835
C4 0.082 0.201 -0.234
C5 -0.173 1.175 0.708
Cl6 0.252 -0.143 -0.357
H7 -0.758 0.487 0.771
H8 -0.236 0.103 0.256
H9 0.000 0.008 -0.033
H10 0.081 -0.464 -0.267

CN(C)CC(=N)C(F)(F)F:

Energy above the relaxed shape: 5.494 eV

Positions:
C1 1.481 1.169 1.487
N2 0.181 0.512 0.950
C3 -0.931 1.452 0.917
C4 0.525 -0.142 -0.246
C5 -0.514 -1.232 -0.771
N6 -1.462 -1.788 0.259
C7 -0.700 -1.754 -2.127
F8 -1.292 -2.647 -2.335
F9 -1.123 -0.693 -2.799
F10 0.553 -1.862 -2.577
H11 1.744 1.870 0.692
H12 2.446 0.406 1.496
H13 1.307 1.525 2.398
H14 -1.050 1.799 1.783
H15 -1.642 1.011 0.421
H16 -0.639 2.357 0.292
H17 0.513 0.448 -1.134
H18 1.408 -0.819 -0.180
H19 -1.026 -1.401 1.202

Forces:
C1 1.119 -4.003 -5.100
N2 2.345 -0.433 2.115
C3 6.607 0.688 -5.865
C4 -1.307 -3.154 -2.357
C5 -4.871 -1.907 9.589
N6 5.365 2.628 -3.035
C7 10.768 15.983 3.952
F8 -10.930 -16.274 -3.255
F9 -1.750 2.066 -1.869
F10 2.525 -1.098 -1.041
H11 0.215 0.673 0.568
H12 -2.825 1.549 0.168
H13 -0.548 1.754 3.530
H14 -1.783 2.288 7.018
H15 -4.514 -2.246 -1.934
H16 -0.213 -0.631 0.287
H17 1.017 1.289 -0.716
H18 -0.060 1.243 0.182
H19 -1.159 -0.415 -2.238

C=CC[C@H](C#CC)CO:

Energy above the relaxed shape: 0.556 eV

Positions:
C1 2.226 -0.175 2.664
C2 0.929 -0.314 2.393
C3 0.385 -0.728 1.062
C4 -0.421 0.397 0.390
C5 -1.117 -0.099 -0.802
C6 -1.626 -0.500 -1.820
C7 -2.364 -0.910 -3.074
C8 0.471 1.578 -0.003
O9 1.432 1.220 -0.978
H10 2.567 0.128 3.643
H11 2.976 -0.366 1.908
H12 0.201 -0.105 3.171
H13 -0.270 -1.592 1.183
H14 1.198 -1.019 0.397
H15 -1.166 0.771 1.100
H16 -2.767 -1.946 -2.841
H17 -3.022 -0.288 -3.386
H18 -1.546 -1.146 -3.827
H19 -0.155 2.401 -0.357
H20 1.032 1.914 0.866
H21 0.950 0.866 -1.731

Forces:
C1 -0.013 -0.009 -0.002
C2 0.029 0.008 -0.010
C3 0.008 -0.001 0.028
C4 0.022 -0.039 -0.020
C5 0.074 0.015 0.111
C6 -1.045 0.202 -1.144
C7 6.449 -6.198 2.938
C8 0.022 0.007 0.002
O9 -0.014 -0.001 -0.001
H10 0.002 0.003 -0.003
H11 -0.004 0.000 0.004
H12 -0.009 -0.002 0.008
H13 -0.008 -0.008 -0.008
H14 0.003 0.002 -0.004
H15 -0.005 -0.009 -0.008
H16 -0.045 1.364 -0.423
H17 -4.257 4.062 -1.982
H18 -1.203 0.611 0.514
H19 -0.003 -0.006 0.003
H20 -0.008 -0.003 -0.011
H21 0.002 0.000 0.009

N#Cc1ccc([C@H]2C=C2CC(=O)O)cc1:

Energy above the relaxed shape: 1.109 eV

Positions:
N1 -3.208 -2.031 4.465
C2 -2.712 -1.737 3.460
C3 -2.098 -1.375 2.217
C4 -2.075 -2.283 1.157
C5 -1.480 -1.923 -0.042
C6 -0.902 -0.664 -0.211
C7 -0.253 -0.151 -1.361
C8 -0.195 1.126 -1.973
C9 0.916 0.624 -1.551
C10 2.339 0.730 -1.194
C11 2.880 2.131 -1.337
O12 2.251 3.106 -1.637
O13 4.201 2.155 -1.072
C14 -0.931 0.235 0.859
C15 -1.523 -0.111 2.063
H16 -2.524 -3.258 1.280
H17 -1.465 -2.627 -0.863
H18 -0.335 -1.098 -2.255
H19 -0.761 1.961 -2.340
H20 2.496 0.407 -0.162
H21 2.945 0.060 -1.807
H22 4.484 3.073 -1.171
H23 -0.493 1.217 0.741
H24 -1.545 0.588 2.887

Forces:
N1 -0.010 -0.007 0.023
C2 0.007 0.003 -0.012
C3 0.017 0.007 -0.044
C4 0.014 0.119 0.067
C5 0.205 0.063 -0.475
C6 -0.671 0.840 2.775
C7 -1.206 -7.197 -5.384
C8 -0.113 2.631 -0.251
C9 1.978 1.716 0.612
C10 -0.016 0.036 -0.091
C11 0.058 -0.028 -0.029
O12 -0.019 0.043 -0.013
O13 -0.003 0.009 0.007
C14 -0.404 -0.262 0.747
C15 0.022 0.089 0.064
H16 0.014 0.003 -0.024
H17 0.029 0.025 -0.048
H18 0.057 1.973 2.207
H19 0.052 -0.013 -0.115
H20 -0.038 -0.005 -0.040
H21 0.046 -0.041 -0.016
H22 -0.006 -0.017 0.002
H23 0.000 0.005 0.004
H24 -0.013 0.004 0.035

CS(=O)(=O)COCO:

Energy above the relaxed shape: 0.201 eV

Positions:
C1 0.624 1.824 -0.584
S2 -0.715 0.709 -0.872
O3 -0.271 -0.301 -1.782
O4 -1.889 1.480 -1.260
C5 -1.045 0.013 0.690
O6 0.069 -0.507 1.305
C7 0.554 -1.774 0.882
O8 1.544 -1.588 -0.084
H9 0.271 2.574 0.137
H10 0.827 2.304 -1.550
H11 1.430 1.237 -0.176
H12 -1.789 -0.765 0.534
H13 -1.457 0.805 1.326
H14 -0.269 -2.346 0.558
H15 1.056 -2.224 1.738
H16 1.098 -1.380 -0.945

Forces:
C1 -0.680 0.316 0.212
S2 -1.439 2.313 -1.703
O3 0.393 -0.812 -0.221
O4 1.002 -0.739 0.597
C5 -0.420 -0.588 1.031
O6 0.638 0.056 1.080
C7 1.525 1.351 -0.041
O8 -0.666 -0.344 -0.955
H9 0.190 -0.226 -0.228
H10 0.090 -0.307 0.316
H11 0.453 0.019 -0.061
H12 -0.399 0.092 -0.263
H13 0.056 -0.146 -0.203
H14 -0.980 -0.896 -0.581
H15 -0.222 0.117 -0.014
H16 0.456 -0.204 1.031

OB(O)[C@H]1C=CCC[C@@H]1CF:

Energy above the relaxed shape: 0.309 eV

Positions:
O1 1.927 -0.603 -2.411
B2 1.763 -0.086 -1.175
O3 2.527 1.024 -0.873
C4 0.757 -0.739 -0.179
C5 0.962 -0.245 1.237
C6 0.170 0.664 1.787
C7 -1.014 1.264 1.104
C8 -1.084 0.940 -0.334
C9 -0.676 -0.516 -0.655
C10 -1.652 -1.478 0.039
F11 -1.334 -2.794 -0.348
H12 2.529 -0.173 -2.964
H13 2.360 1.307 0.061
H14 0.978 -1.807 -0.149
H15 1.780 -0.600 1.784
H16 0.389 1.002 2.810
H17 -1.917 0.927 1.667
H18 -1.011 2.387 1.255
H19 -2.063 1.171 -0.732
H20 -0.405 1.589 -0.903
H21 -0.753 -0.669 -1.693
H22 -1.576 -1.407 1.107
H23 -2.668 -1.238 -0.351

Forces:
O1 -1.661 -1.473 0.770
B2 1.092 0.875 -0.150
O3 -0.544 0.072 1.415
C4 0.230 -0.411 0.735
C5 -0.966 0.382 -1.361
C6 0.085 0.723 0.965
C7 -0.529 1.278 1.905
C8 0.336 -0.333 -1.590
C9 -0.553 0.253 2.028
C10 0.036 0.216 -1.805
F11 -0.271 0.540 0.337
H12 1.359 1.103 -1.036
H13 0.212 -0.334 -1.319
H14 -0.127 -0.155 -0.311
H15 1.102 -0.616 0.663
H16 -0.191 -0.151 -0.411
H17 0.384 0.147 -0.453
H18 0.051 -1.135 -0.152
H19 -0.377 -0.111 -0.095
H20 0.016 -0.052 0.181
H21 -0.057 -0.295 -1.372
H22 -0.145 -0.109 0.485
H23 0.520 -0.413 0.571